Bond dissociation enthalpy by substituent, computed (isolated molecules, 298.15 K, ±0.019 eV)

substituent	molecule	product	bond dissociation enthalpy (eV)
4-nitrophenyl	C#CCC(CN)c1ccc([N+](=O)[O-])cc1	C#CC[C](CN)c1ccc([N+](=O)[O-])cc1 + [H]	3.828
4-(trifluoromethyl)phenyl	C#CCC(CN)c1ccc(C(F)(F)F)cc1	C#CC[C](CN)c1ccc(C(F)(F)F)cc1 + [H]	3.865
4-fluorophenyl	C#CCC(CN)c1ccc(F)cc1	C#CC[C](CN)c1ccc(F)cc1 + [H]	3.893
amino	C#CCC(N)CN	C#CC[C](N)CN + [H]	3.939
fluoro	C#CCC(F)CN	C#CC[C](F)CN + [H]	4.350
H	C#CCCCN	C#CC[CH]CN + [H]	4.354

substituent	molecule	product	bond dissociation enthalpy (eV)
mercapto	C=CCCCCS	C=CC[CH]CCS + [H]	4.288
tert-butyl	C=CCCCCC(C)(C)C	C=CC[CH]CCC(C)(C)C + [H]	4.301
methyl	C=CCCCCC	C=CC[CH]CCC + [H]	4.303
vinyl	C=CCCCCC=C	C=CC[CH]CCC=C + [H]	4.303
H	C=CCCCC	C=CC[CH]CC + [H]	4.304
acetyl	C=CCCCCC(C)=O	C=CC[CH]CCC(C)=O + [H]	4.307
bromo	C=CCCCCBr	C=CC[CH]CCBr + [H]	4.314
acetoxy	C=CCCCCOC(C)=O	C=CC[CH]CCOC(C)=O + [H]	4.324

substituent	molecule	product	bond dissociation enthalpy (eV)
hydroxy	O=C(O)CSCO	O=C(O)[CH]SCO + [H]	3.607
ethyl	CCCSCC(=O)O	CCCS[CH]C(=O)O + [H]	3.682
hydroxymethyl	O=C(O)CSCCO	O=C(O)[CH]SCCO + [H]	3.707
methylthio	CSCSCC(=O)O	CSCS[CH]C(=O)O + [H]	3.770
4-methylphenyl	Cc1ccc(CSCC(=O)O)cc1	Cc1ccc(CS[CH]C(=O)O)cc1 + [H]	3.777
trifluoromethyl	O=C(O)CSCC(F)(F)F	O=C(O)[CH]SCC(F)(F)F + [H]	3.783
bromo	O=C(O)CSCBr	O=C(O)[CH]SCBr + [H]	3.806
cyano	N#CCSCC(=O)O	N#CCS[CH]C(=O)O + [H]	3.818